**Enthalpies of isomers, calculated (gas phase, 298.15 K)**

C14H13ClFN7O (±0.3 kcal/mol)

| isomer | enthalpy above the lowest of these (kcal/mol) |
| --- | --- |
| CN/C(=C/c1cccnc1)c1nn[nH]c1NCc1nc(F)oc1Cl | 0.0 |
| CN/C(=C\c1cccnc1)c1nn[nH]c1NCc1nc(F)oc1Cl | 5.0 |

C15H13F (±0.3 kcal/mol)

| isomer | enthalpy above the lowest of these (kcal/mol) |
| --- | --- |
| CC#C[C@H]1C=C[C@H](c2ccc(F)cc2)C=C1 | 0.4 |
| CC#C[C@H]1C=C[C@@H](c2ccc(F)cc2)C=C1 | 0.0 |

C5H10FOP (±0.18 kcal/mol)

| isomer | enthalpy above the lowest of these (kcal/mol) |
| --- | --- |
| CP(C)[C@@H](O)/C=C/F | 0.4 |
| CP(C)[C@@H](O)/C=C\F | 0.0 |

C12H8F2N2O2 (±0.3 kcal/mol)

| isomer | enthalpy above the lowest of these (kcal/mol) |
| --- | --- |
| N#Cc1ccc([C@@H]2C(=O)NC(=O)[C@H]2C(F)F)cc1 | 0.0 |
| N#Cc1ccc([C@@H]2C(=O)NC(=O)[C@@H]2C(F)F)cc1 | 3.2 |

C14H18FNO3S (±0.9 kcal/mol)

| isomer | enthalpy above the lowest of these (kcal/mol) |
| --- | --- |
| CC(=O)Nc1cscc1C(=O)O[C@@H]1CCC[C@@H](F)[C@H]1C | 0.0 |
| O=S(=O)(N[C@@H]1COc2ccccc2C1)[C@@H]1CC[C@@H](F)C1 | 32.8 |
| CS(=O)(=O)[C@@H]1NCCc2ccc3c(c21)CCO[C@H](F)C3 | 40.1 |

C14H28NO2P (±0.8 kcal/mol)

| isomer | enthalpy above the lowest of these (kcal/mol) |
| --- | --- |
| CC[P@@](C)OCC[C@@H]1C[C@H]1C(C)(C)CNC(C)=O | 1.0 |
| CC(=O)N[C@@H](C)[C@]1([P@@](C)CC(C)(C)C)CCOC1 | 0.0 |

C6H9FS2 (±0.19 kcal/mol)

| isomer | enthalpy above the lowest of these (kcal/mol) |
| --- | --- |
| C=C[C@@H](S)S/C=C\CF | 0.0 |
| C=C[C@@H](S)S/C=C/CF | 0.1 |

C14H11N (±0.7 kcal/mol)

| isomer | enthalpy above the lowest of these (kcal/mol) |
| --- | --- |
| C#CC1=CCC[C@@H]1c1ccc(C#N)cc1 | 14.7 |
| N#Cc1ccc([C@H]2[C@@H]3C=CC=C[C@@H]32)cc1 | 0.0 |
| C1=C(c2ccncc2)[C@@H]1c1ccccc1 | 18.9 |
| N#Cc1ccc(C2C=CC=CC=C2)cc1 | 0.9 |